## Conformers, computed (isolated molecules, atoms numbered as in the SMILES, hydrogens last, ±0.1 kcal/mol)

### CC(=O)N[C@@]12CC[C@@H](C(=O)O)[C@]1(C(=O)Nc1ccc[nH]1)C2

conformer,shape,ΔE (kcal/mol)
1,C1-C2-N4-C5 -173°; C2-N4-C5-C6 -74°; C7-C8-C9-O10 -113°; C8-C9-O11-H31 18°; C8-C12-C13-O14 174°; hydrogen bond O11-H···O3 1.72 Å; hydrogen bond N20-H···O14 2.02 Å,0.00
2,C1-C2-N4-C5 172°; C2-N4-C5-C6 -62°; C7-C8-C9-O10 25°; C8-C9-O11-H31 -175°; C8-C12-C13-O14 -96°; hydrogen bond N15-H···O3 1.89 Å; hydrogen bond N20-H···O14 2.03 Å,2.27
3,C1-C2-N4-C5 -169°; C2-N4-C5-C6 80°; C7-C8-C9-O10 79°; C8-C9-O11-H31 178°; C8-C12-C13-O14 -17°; hydrogen bond N20-H···O14 2.03 Å,3.02
4,C1-C2-N4-C5 172°; C2-N4-C5-C6 63°; C7-C8-C9-O10 -131°; C8-C9-O11-H31 179°; C8-C12-C13-O14 166°; hydrogen bond N4-H···O14 2.01 Å; hydrogen bond N15-H···O10 2.21 Å; hydrogen bond N20-H···O14 2.03 Å,3.07
5,C1-C2-N4-C5 22°; C2-N4-C5-C6 78°; C7-C8-C9-O10 79°; C8-C9-O11-H31 178°; C8-C12-C13-O14 -20°; hydrogen bond N20-H···O14 2.03 Å,4.60

### C=C(C)CC(=O)OCc1ccc(N)cc1

conformer,shape,ΔE (kcal/mol)
1,C1-C2-C4-C5 128°; C2-C4-C5-O6 112°; C4-C5-O7-C8 170°; C5-O7-C8-C9 -80°; O7-C8-C9-C10 -77°,0.00
2,C1-C2-C4-C5 128°; C2-C4-C5-O6 110°; C4-C5-O7-C8 169°; C5-O7-C8-C9 -79°; O7-C8-C9-C10 101°,0.00
3,C1-C2-C4-C5 121°; C2-C4-C5-O6 -81°; C4-C5-O7-C8 -171°; C5-O7-C8-C9 84°; O7-C8-C9-C10 84°,0.22
4,C1-C2-C4-C5 114°; C2-C4-C5-O6 7°; C4-C5-O7-C8 -178°; C5-O7-C8-C9 87°; O7-C8-C9-C10 85°,0.61

### CC(C)[C@@]1(C(C)(C)C)CC[C@@H](CN)O1

conformer,shape,ΔE (kcal/mol)
1,C1-C2-C4-C5 177°; C2-C4-C5-C6 -44°; C10-C11-C12-N13 -180°; C11-C12-N13-H38 -60°,0.00
2,C1-C2-C4-C5 -56°; C2-C4-C5-C6 -45°; C10-C11-C12-N13 61°; C11-C12-N13-H38 56°,1.16
3,C1-C2-C4-C5 177°; C2-C4-C5-C6 -44°; C10-C11-C12-N13 -65°; C11-C12-N13-H38 73°,1.20
4,C1-C2-C4-C5 177°; C2-C4-C5-C6 -44°; C10-C11-C12-N13 -67°; C11-C12-N13-H38 -60°,1.25
5,C1-C2-C4-C5 75°; C2-C4-C5-C6 76°; C10-C11-C12-N13 56°; C11-C12-N13-H38 -180°,1.30